## Conformers (calculated, isolated molecules, atoms numbered as in the SMILES, hydrogens last, machine-learned potential, ±0.1 kcal/mol)

### CS(=O)(=O)[C@H]1O[C@@H]1c1ccc(C(F)(F)F)cc1

conformer,shape,relative energy (kcal/mol)
1,C1-S2-C5-O6 62°; O6-C7-C8-C9 163°; C10-C11-C12-F13 -25°,0.00
2,C1-S2-C5-O6 63°; O6-C7-C8-C9 165°; C10-C11-C12-F13 163°,0.01
3,C1-S2-C5-O6 62°; O6-C7-C8-C9 164°; C10-C11-C12-F13 -50°,0.02
4,C1-S2-C5-O6 -163°; O6-C7-C8-C9 165°; C10-C11-C12-F13 -58°,2.84

### CN[C@]12CCC[C@@H]1CCCCS2

conformer,shape,relative energy (kcal/mol)
1,C1-N2-C3-C4 -72°,0.00
2,C1-N2-C3-C4 -53°,1.12
3,C1-N2-C3-C4 -161°,4.53
4,C1-N2-C3-C4 53°,4.68

### C=Cc1cc(/C=N/OC(=O)OC)c([C@H](COCC)C(N)=O)nn1

conformer,shape,relative energy (kcal/mol)
1,C1-C2-C3-C4 0°; C4-C5-C6-N7 -10°; C6-N7-O8-C9 -177°; N7-O8-C9-O10 1°; O8-C9-O11-C12 -179°; hydrogen bond N20-H···O16 1.97 Å,0.00
2,C1-C2-C3-C4 -10°; C4-C5-C6-N7 22°; C6-N7-O8-C9 179°; N7-O8-C9-O10 -2°; O8-C9-O11-C12 180°,0.85
3,C1-C2-C3-C4 -180°; C4-C5-C6-N7 -21°; C6-N7-O8-C9 -180°; N7-O8-C9-O10 0°; O8-C9-O11-C12 180°,1.90
4,C1-C2-C3-C4 -5°; C4-C5-C6-N7 -162°; C6-N7-O8-C9 174°; N7-O8-C9-O10 -4°; O8-C9-O11-C12 179°; hydrogen bond N20-H···O10 2.28 Å,2.52
5,C1-C2-C3-C4 -179°; C4-C5-C6-N7 22°; C6-N7-O8-C9 176°; N7-O8-C9-O10 -4°; O8-C9-O11-C12 179°,3.31

### C=Cc1cc(/C=N\OC(=O)OC)c([C@H](COCC)C(N)=O)nn1

conformer,shape,relative energy (kcal/mol)
1,C1-C2-C3-C4 1°; C4-C5-C6-N7 -109°; C6-N7-O8-C9 -180°; N7-O8-C9-O10 0°; O8-C9-O11-C12 -180°; hydrogen bond N20-H···O16 1.97 Å,0.00
2,C1-C2-C3-C4 -7°; C4-C5-C6-N7 55°; C6-N7-O8-C9 170°; N7-O8-C9-O10 -7°; O8-C9-O11-C12 179°; hydrogen bond N20-H···O16 2.01 Å,1.37
3,C1-C2-C3-C4 -179°; C4-C5-C6-N7 89°; C6-N7-O8-C9 154°; N7-O8-C9-O10 -13°; O8-C9-O11-C12 178°; hydrogen bond N20-H···O16 2.03 Å,1.56
4,C1-C2-C3-C4 1°; C4-C5-C6-N7 -111°; C6-N7-O8-C9 177°; N7-O8-C9-O10 175°; O8-C9-O11-C12 -180°; hydrogen bond N20-H···O16 1.95 Å,2.21
5,C1-C2-C3-C4 2°; C4-C5-C6-N7 -71°; C6-N7-O8-C9 -173°; N7-O8-C9-O10 2°; O8-C9-O11-C12 -180°; hydrogen bond N20-H···O16 2.11 Å,4.08